# Calculated conformers (isolated molecules, atoms numbered as in the SMILES, hydrogens last, ±0.1 kcal/mol)

## COCS[C@]1(C(=O)OC)CN([P@@](C)CS)[C@H](C(F)F)[C@H]1CO

{"conformer": "1", "shape": "C1-O2-C3-S4 -70°; O2-C3-S4-C5 -63°; C3-S4-C5-C6 67°; S4-C5-C6-O7 48°; C5-C6-O8-C9 179°", "delta_e_kcal_per_mol": 0.00}
{"conformer": "2", "shape": "C1-O2-C3-S4 72°; O2-C3-S4-C5 -125°; C3-S4-C5-C6 62°; S4-C5-C6-O7 -107°; C5-C6-O8-C9 -179°", "delta_e_kcal_per_mol": 0.82}
{"conformer": "3", "shape": "C1-O2-C3-S4 70°; O2-C3-S4-C5 78°; C3-S4-C5-C6 168°; S4-C5-C6-O7 -110°; C5-C6-O8-C9 -178°", "delta_e_kcal_per_mol": 1.96}
{"conformer": "4", "shape": "C1-O2-C3-S4 177°; O2-C3-S4-C5 76°; C3-S4-C5-C6 -95°; S4-C5-C6-O7 -86°; C5-C6-O8-C9 -173°", "delta_e_kcal_per_mol": 2.63}
{"conformer": "5", "shape": "C1-O2-C3-S4 -167°; O2-C3-S4-C5 -71°; C3-S4-C5-C6 -58°; S4-C5-C6-O7 -1°; C5-C6-O8-C9 -176°; hydrogen bond O22-H···O2 1.85 Å", "delta_e_kcal_per_mol": 3.56}

## C#Cn1ccc(S(=O)(=O)CN(C)CNc2cc(N)ncc2CN)c1

{"conformer": "1", "shape": "C5-C6-S7-O8 -170°; C6-S7-C10-N11 -121°; S7-C10-N11-C12 -85°; C10-N11-C13-N14 -52°; N11-C13-N14-C15 -69°; hydrogen bond N14-H···N23 2.08 Å", "delta_e_kcal_per_mol": 0.00}
{"conformer": "2", "shape": "C5-C6-S7-O8 166°; C6-S7-C10-N11 178°; S7-C10-N11-C12 -99°; C10-N11-C13-N14 -165°; N11-C13-N14-C15 63°; hydrogen bond N14-H···N23 2.12 Å", "delta_e_kcal_per_mol": 0.49}
{"conformer": "3", "shape": "C5-C6-S7-O8 28°; C6-S7-C10-N11 54°; S7-C10-N11-C12 83°; C10-N11-C13-N14 169°; N11-C13-N14-C15 -69°", "delta_e_kcal_per_mol": 1.64}
{"conformer": "4", "shape": "C5-C6-S7-O8 -167°; C6-S7-C10-N11 176°; S7-C10-N11-C12 -74°; C10-N11-C13-N14 39°; N11-C13-N14-C15 60°; hydrogen bond N14-H···O9 2.14 Å", "delta_e_kcal_per_mol": 1.71}
{"conformer": "5", "shape": "C5-C6-S7-O8 -48°; C6-S7-C10-N11 76°; S7-C10-N11-C12 69°; C10-N11-C13-N14 -57°; N11-C13-N14-C15 161°", "delta_e_kcal_per_mol": 3.05}

## CC(=O)[C@H]1C[C@H]1[C@H](O)C(=O)O

{"conformer": "1", "shape": "C1-C2-C4-C5 141°; C5-C6-C7-O8 9°; C6-C7-O8-H20 64°; C6-C7-C9-O10 -50°; C7-C9-O11-H21 -2°; hydrogen bond O8-H···O3 1.77 Å; hydrogen bond O11-H···O8 1.86 Å", "delta_e_kcal_per_mol": 0.00}
{"conformer": "2", "shape": "C1-C2-C4-C5 91°; C5-C6-C7-O8 -80°; C6-C7-O8-H20 -111°; C6-C7-C9-O10 106°; C7-C9-O11-H21 -4°; hydrogen bond O8-H···O10 2.01 Å; hydrogen bond O11-H···O3 1.74 Å", "delta_e_kcal_per_mol": 1.36}
{"conformer": "3", "shape": "C1-C2-C4-C5 160°; C5-C6-C7-O8 -82°; C6-C7-O8-H20 -124°; C6-C7-C9-O10 121°; C7-C9-O11-H21 -178°; hydrogen bond O8-H···O10 2.06 Å", "delta_e_kcal_per_mol": 1.67}
{"conformer": "4", "shape": "C1-C2-C4-C5 166°; C5-C6-C7-O8 -87°; C6-C7-O8-H20 73°; C6-C7-C9-O10 -51°; C7-C9-O11-H21 -1°; hydrogen bond O11-H···O8 1.90 Å", "delta_e_kcal_per_mol": 2.15}
{"conformer": "5", "shape": "C1-C2-C4-C5 162°; C5-C6-C7-O8 -91°; C6-C7-O8-H20 -173°; C6-C7-C9-O10 -29°; C7-C9-O11-H21 177°", "delta_e_kcal_per_mol": 3.05}

## CC(=O)[C@H]1C[C@@H]1[C@@H](O)C(=O)O

{"conformer": "1", "shape": "C1-C2-C4-C5 146°; C5-C6-C7-O8 -39°; C6-C7-O8-H20 116°; C6-C7-C9-O10 -115°; C7-C9-O11-H21 -178°; hydrogen bond O8-H···O10 2.05 Å", "delta_e_kcal_per_mol": 0.00}
{"conformer": "2", "shape": "C1-C2-C4-C5 148°; C5-C6-C7-O8 80°; C6-C7-O8-H20 114°; C6-C7-C9-O10 -115°; C7-C9-O11-H21 -179°; hydrogen bond O8-H···O10 2.07 Å", "delta_e_kcal_per_mol": 1.31}

## C[Si](C)(C)CSC(=O)Cc1ccc(F)cc1

{"conformer": "1", "shape": "C1-Si2-C5-S6 -64°; Si2-C5-S6-C7 -90°; C5-S6-C7-O8 -8°; S6-C7-C9-C10 -95°; C7-C9-C10-C11 98°", "delta_e_kcal_per_mol": 0.00}
{"conformer": "2", "shape": "C1-Si2-C5-S6 -61°; Si2-C5-S6-C7 -89°; C5-S6-C7-O8 -7°; S6-C7-C9-C10 -92°; C7-C9-C10-C11 -76°", "delta_e_kcal_per_mol": 0.09}
{"conformer": "3", "shape": "C1-Si2-C5-S6 180°; Si2-C5-S6-C7 97°; C5-S6-C7-O8 0°; S6-C7-C9-C10 -101°; C7-C9-C10-C11 -78°", "delta_e_kcal_per_mol": 1.19}
{"conformer": "4", "shape": "C1-Si2-C5-S6 -176°; Si2-C5-S6-C7 -178°; C5-S6-C7-O8 -2°; S6-C7-C9-C10 -98°; C7-C9-C10-C11 -75°", "delta_e_kcal_per_mol": 1.55}

## CC(=O)N[C@H](CC=O)C(=O)O

{"conformer": "1", "shape": "C1-C2-N4-C5 178°; C2-N4-C5-C6 -161°; N4-C5-C6-C7 -61°; C5-C6-C7-O8 55°; N4-C5-C9-O10 117°; hydrogen bond N4-H···O8 2.07 Å; hydrogen bond O11-H···O3 1.74 Å", "delta_e_kcal_per_mol": 0.00}
{"conformer": "2", "shape": "C1-C2-N4-C5 -174°; C2-N4-C5-C6 -74°; N4-C5-C6-C7 161°; C5-C6-C7-O8 15°; N4-C5-C9-O10 7°; hydrogen bond O11-H···O8 1.77 Å", "delta_e_kcal_per_mol": 1.30}
{"conformer": "3", "shape": "C1-C2-N4-C5 -177°; C2-N4-C5-C6 -76°; N4-C5-C6-C7 -68°; C5-C6-C7-O8 -8°; N4-C5-C9-O10 -13°", "delta_e_kcal_per_mol": 1.55}
{"conformer": "4", "shape": "C1-C2-N4-C5 -174°; C2-N4-C5-C6 -77°; N4-C5-C6-C7 -68°; C5-C6-C7-O8 -8°; N4-C5-C9-O10 -13°", "delta_e_kcal_per_mol": 1.78}
{"conformer": "5", "shape": "C1-C2-N4-C5 -171°; C2-N4-C5-C6 -130°; N4-C5-C6-C7 -62°; C5-C6-C7-O8 4°; N4-C5-C9-O10 157°", "delta_e_kcal_per_mol": 2.22}